**Computed enthalpies of isomers (isolated molecules, 298.15 K, machine-learned potential, ±1.2 kJ/mol)**

C6H9N

isomer	ΔH relative to the lowest isomer listed (kJ/mol)
C#CC[C@@H]1CCN1	6.3
CC#C[C@@H]1CCN1	0.0

C12H13FO3S

isomer	ΔH relative to the lowest isomer listed (kJ/mol)
C=CO[C@@H](/C=C/S(C)(=O)=O)c1ccc(F)cc1	0.0
C=CO[C@@H](/C=C\S(C)(=O)=O)c1ccc(F)cc1	6.1

C11H20O

isomer	ΔH relative to the lowest isomer listed (kJ/mol)
CC(C)(C)[C@@H]1CCC[C@@H](C=O)C1	1.7
CC(C)(C)[C@@H]1CCC[C@H](C=O)C1	0.0

C12H17F2N5O2

isomer	ΔH relative to the lowest isomer listed (kJ/mol)
CC(C)C[C@@H](O)c1cc(N[C@H](c2nnno2)C(F)F)c[nH]1	0.0
CC(C)C[C@@H](O)c1cc(N[C@@H](c2nnno2)C(F)F)c[nH]1	1.3